One bond to hydrogen stretched or pressed, computed positions (Å) and forces (eV/Å, ±0.009). Atoms in the order of the SMILES, hydrogens last

molecule,bond,relaxed length (Å),length (Å),"force on H, away from its neighbour (eV/Å)",energy above the relaxed shape (eV)
CO[C@@H]1C=C([C@H]2CO2)C1,C9–H18,1.089,1.198,-2.611,0.157
COC[C@@H]1CCC=C1Cl,C5–H16,1.088,1.414,-4.469,0.990
C=C(C)/C=C/C=C\C=C\S(C)(=O)=O,C11–H27,1.086,1.194,-2.724,0.164

## CO[C@@H]1C=C([C@H]2CO2)C1

{"atoms": ["C", "O", "C", "C", "C", "C", "C", "O", "C", "H", "H", "H", "H", "H", "H", "H", "H", "H", "H"],
 "positions": [[-1.026, 1.424, -2.711], [-0.153, 0.471, -2.147], [0.319, 0.886, -0.894], [1.208, -0.113, -0.204], [0.404, -0.215, 0.864], [0.497, -0.947, 2.132], [0.455, -2.415, 2.153], [1.686, -1.715, 2.325], [-0.662, 0.716, 0.319], [-1.9, 1.587, -2.075], [-1.351, 1.038, -3.672], [-0.517, 2.382, -2.859], [0.737, 1.897, -0.965], [2.163, -0.544, -0.464], [0.155, -0.424, 3.019], [0.092, -2.927, 3.035], [0.357, -2.938, 1.21], [-1.685, 0.178, 0.004], [-0.875, 1.611, 0.904]],
 "forces": [[0.009, 0.01, 0.003], [0.025, 0.005, -0.004], [-0.095, -0.045, -0.059], [-0.018, 0.015, 0.004], [-0.085, -0.034, -0.02], [0.011, -0.003, 0.012], [-0.004, -0.016, -0.019], [-0.015, 0.011, -0.003], [-1.939, -1.107, -0.62], [-0.007, -0.003, 0.005], [0.003, -0.002, 0.001], [-0.003, -0.004, -0.004], [-0.008, 0.008, 0.005], [0.005, 0.009, 0.011], [-0.001, 0.001, -0.008], [-0.001, 0.002, 0.002], [0.003, 0.011, 0.016], [2.216, 1.191, 0.698], [-0.095, -0.047, -0.018]]}

## COC[C@@H]1CCC=C1Cl

{"atoms": ["C", "O", "C", "C", "C", "C", "C", "C", "Cl", "H", "H", "H", "H", "H", "H", "H", "H", "H", "H", "H"],
 "positions": [[-0.351, -2.756, -0.165], [-0.153, -1.363, -0.224], [-0.441, -0.746, 1.009], [-0.175, 0.743, 0.885], [-0.895, 1.4, -0.312], [0.17, 1.572, -1.416], [1.47, 1.484, -0.667], [1.265, 1.038, 0.569], [2.491, 0.709, 1.736], [-1.387, -2.998, 0.093], [-0.124, -3.16, -1.147], [0.31, -3.216, 0.575], [0.179, -1.178, 1.804], [-1.494, -0.909, 1.273], [-0.463, 1.202, 1.834], [-1.997, 0.627, -0.746], [-1.266, 2.379, -0.011], [0.059, 2.518, -1.947], [0.111, 0.771, -2.153], [2.438, 1.703, -1.091]],
 "forces": [[-0.009, 0.004, 0.017], [0.03, -0.022, 0.008], [0.029, -0.064, 0.018], [-0.239, -0.149, -0.042], [-2.724, -2.049, -1.135], [-0.181, -0.104, -0.123], [-0.036, -0.015, 0.065], [0.009, 0.007, -0.048], [-0.029, 0.004, -0.01], [0.011, 0.007, -0.004], [0.004, 0.006, -0.003], [-0.006, -0.001, -0.001], [0.002, 0.01, -0.02], [-0.002, 0.024, -0.004], [-0.028, 0.004, -0.03], [3.442, 2.484, 1.399], [-0.253, -0.127, -0.084], [-0.028, -0.015, 0.021], [0.02, -0.011, -0.017], [-0.013, 0.007, -0.012]]}

## C=C(C)/C=C/C=C\C=C\S(C)(=O)=O

{"atoms": ["C", "C", "C", "C", "C", "C", "C", "C", "C", "S", "C", "O", "O", "H", "H", "H", "H", "H", "H", "H", "H", "H", "H", "H", "H", "H", "H"],
 "positions": [[2.407, 3.654, -2.461], [1.877, 2.781, -1.589], [1.891, 3.036, -0.112], [1.272, 1.553, -2.083], [0.706, 0.605, -1.309], [0.126, -0.594, -1.865], [-0.474, -1.592, -1.176], [-0.642, -1.616, 0.259], [-1.241, -2.62, 0.914], [-1.346, -2.595, 2.66], [-3.07, -2.363, 2.967], [-0.658, -1.432, 3.141], [-0.992, -3.898, 3.14], [2.864, 4.575, -2.127], [2.392, 3.458, -3.525], [2.366, 3.989, 0.11], [2.435, 2.251, 0.414], [0.878, 3.055, 0.292], [1.289, 1.406, -3.159], [0.686, 0.742, -0.236], [0.184, -0.692, -2.943], [-0.862, -2.439, -1.727], [-0.262, -0.794, 0.854], [-1.641, -3.503, 0.434], [-3.623, -3.187, 2.523], [-3.185, -2.373, 4.048], [-3.41, -1.312, 2.515]],
 "forces": [[0.003, -0.008, -0.01], [-0.005, 0.011, -0.03], [-0.012, 0.013, 0.017], [0.024, 0.024, -0.011], [-0.005, -0.024, 0.0], [-0.004, 0.008, 0.01], [-0.004, -0.007, -0.017], [0.02, 0.022, 0.018], [-0.016, -0.016, 0.01], [0.013, 0.114, -0.054], [-0.683, 2.169, -0.96], [0.014, -0.011, 0.003], [-0.036, 0.0, 0.01], [-0.005, -0.01, -0.006], [-0.001, 0.004, 0.019], [-0.003, -0.004, -0.007], [0.008, -0.013, 0.012], [0.009, 0.005, -0.003], [-0.003, 0.002, 0.01], [-0.004, 0.0, 0.011], [0.002, 0.001, -0.01], [0.001, -0.001, -0.001], [-0.004, -0.006, 0.001], [-0.002, -0.013, -0.004], [-0.042, 0.063, -0.046], [-0.032, 0.078, 0.006], [0.769, -2.399, 1.036]]}